## Enthalpies of isomers of C12H11NO3, calculated (gas phase, 298.15 K, ±0.011 eV)

isomer,relative enthalpy (eV)
CC(=O)/C=C/C=C/c1ccc([N+](=O)[O-])cc1,0.000
CC(=O)/C=C\C=C\c1ccc([N+](=O)[O-])cc1,0.041
CC(=O)/C=C/C=C\c1ccc([N+](=O)[O-])cc1,0.107
CC(=O)/C=C\C=C/c1ccc([N+](=O)[O-])cc1,0.188